# Isomers of C6H15NSSi (computed, gas phase, 298.15 K, from a machine-learned potential, ±0.8 kJ/mol)

isomer: relative enthalpy (kJ/mol)
CS[C@H]1N[C@@H]1[Si](C)(C)C: 0.0
CS[C@H]1N[C@H]1[Si](C)(C)C: 4.9